Electron affinities of radicals, computed (isolated molecules, 298.15 K, ±2 kJ/mol)

radical,anion,electron affinity (kJ/mol)
CC(=O)[C](NN)C(=O)O,CC(=O)[C-](NN)C(=O)O,258.2
[CH2]C(=O)CCCl,[CH2-]C(=O)CCCl,209.8
[CH2]C(=O)OC1CCN=N1,[CH2-]C(=O)OC1CCN=N1,203.6